Conformers of COCC(=O)N(C)CCN (calculated, gas phase, atoms numbered as in the SMILES, hydrogens last, ±0.004 eV):

conformer	shape	energy above the lowest (eV)
1	C1-O2-C3-C4 65°; O2-C3-C4-O5 -126°; C3-C4-N6-C7 4°; C4-N6-C8-C9 -100°; N6-C8-C9-N10 60°	0.000
2	C1-O2-C3-C4 63°; O2-C3-C4-O5 -122°; C3-C4-N6-C7 8°; C4-N6-C8-C9 -78°; N6-C8-C9-N10 -64°	0.005
3	C1-O2-C3-C4 70°; O2-C3-C4-O5 -120°; C3-C4-N6-C7 -2°; C4-N6-C8-C9 105°; N6-C8-C9-N10 -58°	0.010
4	C1-O2-C3-C4 65°; O2-C3-C4-O5 -126°; C3-C4-N6-C7 8°; C4-N6-C8-C9 -86°; N6-C8-C9-N10 -180°	0.018
5	C1-O2-C3-C4 65°; O2-C3-C4-O5 -127°; C3-C4-N6-C7 8°; C4-N6-C8-C9 -85°; N6-C8-C9-N10 -180°	0.027